A relaxed molecule: calculated positions (Å); atoms in the order of the SMILES, hydrogens last

20
C7H10O3
C 2.615 1.873 -1.702
C 1.576 2.567 -1.235
O 0.359 2.097 -0.875
C 0.169 0.697 -1.030
C -1.237 0.389 -0.650
C -1.641 -0.597 0.153
C -0.756 -1.579 0.852
C -1.320 -2.015 2.179
O -2.436 -1.818 2.575
O -0.402 -2.701 2.893
H 2.601 0.806 -1.854
H 3.519 2.408 -1.943
H 1.621 3.636 -1.091
H 0.352 0.427 -2.076
H 0.896 0.158 -0.417
H -1.983 1.034 -1.098
H -2.701 -0.722 0.331
H -0.640 -2.494 0.260
H 0.251 -1.201 1.017
H -0.840 -2.965 3.712

SMILES: C=COC/C=C\CC(=O)O